Electron affinities of radicals, computed (isolated molecules, 298.15 K, ±0.5 kcal/mol)

radical                   anion                      electron affinity (kcal/mol)
C=CCCC([O])C(O)[SiH3]     C=CCCC([O-])C(O)[SiH3]     65.7
C=CCCC(O)C([O])[SiH3]     C=CCCC(O)C([O-])[SiH3]     56.6
[CH2]C(=O)OC1CC(CO)OC1=O  [CH2-]C(=O)OC1CC(CO)OC1=O  58.6
CC(=O)O[C]1CC(CO)OC1=O    CC(=O)O[C-]1CC(CO)OC1=O    47.1
CC(=O)OC1CC(C[O])OC1=O    CC(=O)OC1CC(C[O-])OC1=O    62.8
CC=CC(=O)[CH]N            CC=CC(=O)[CH-]N            28.2
CC=CC(=O)C[NH]            CC=CC(=O)C[NH-]            31.9
N[C](CCO)C(=O)NCB(O)O     N[C-](CCO)C(=O)NCB(O)O     36.7
NC(CCO)C(=O)[N]CB(O)O     NC(CCO)C(=O)[N-]CB(O)O     80.8
NC(CCO)C(=O)NCB([O])O     NC(CCO)C(=O)NCB([O-])O     72.1